# Conformers of ClC1CCCCC1 (calculated, gas phase, atoms numbered as in the SMILES, hydrogens last, machine-learned potential, ±0.4 kJ/mol)

| conformer | shape | energy above the lowest (kJ/mol) |
| --- | --- | --- |
| 1 | Cl1 on C2 equatorial | 0.0 |
| 2 | Cl1 on C2 axial | 1.5 |

18
ClC1CCCCC1 conformer 1, 0.0 kJ/mol
Cl 1.937 -1.551 1.876
C 0.610 -0.998 0.797
C -0.118 0.170 1.435
C -1.231 0.664 0.513
C -0.682 1.037 -0.859
C 0.056 -0.142 -1.483
C 1.173 -0.638 -0.566
H -0.059 -1.854 0.710
H 0.603 0.972 1.610
H -0.515 -0.128 2.405
H -1.733 1.518 0.971
H -1.985 -0.121 0.400
H -1.489 1.369 -1.513
H 0.010 1.877 -0.752
H 0.475 0.134 -2.451
H -0.652 -0.955 -1.665
H 1.920 0.148 -0.433
H 1.680 -1.501 -0.995

18
ClC1CCCCC1 conformer 2, 1.5 kJ/mol
Cl 1.256 -1.269 1.867
C 0.858 0.334 1.133
C 1.386 0.390 -0.292
C 0.615 -0.530 -1.230
C -0.881 -0.235 -1.178
C -1.410 -0.351 0.248
C -0.643 0.567 1.193
H 1.381 1.050 1.762
H 1.274 1.426 -0.629
H 2.450 0.159 -0.299
H 0.792 -1.568 -0.940
H 0.992 -0.413 -2.247
H -1.060 0.779 -1.548
H -1.423 -0.914 -1.837
H -1.310 -1.383 0.591
H -2.472 -0.104 0.283
H -0.991 0.453 2.219
H -0.814 1.609 0.903